## Vibrations, computed (gas phase, harmonic)

### C#CCC/C(=N/O)C(C)(C)C, C9H15NO

Frequencies (harmonic, cm-1): 40, 83, 92, 97, 196, 216, 238, 251, 258, 280, 297, 320, 342, 347, 384, 407, 417, 465, 497, 618, 641, 644, 648, 725, 784, 866, 954, 954, 961, 967, 994, 1024, 1036, 1063, 1075, 1157, 1199, 1246, 1255, 1275, 1314, 1322, 1384, 1398, 1405, 1408, 1432, 1472, 1483, 1485, 1500, 1501, 1506, 1518, 1533, 1692, 2174, 3034, 3034, 3038, 3046, 3071, 3079, 3099, 3101, 3114, 3115, 3123, 3161, 3163, 3465, 3846
Zero-point energy: 588.1 kJ/mol
Entropy at 298.15 K (vibrations below 60 cm^-1 counted as 60): 464.2 J/(mol K)
Rotational constants (GHz): 1.817, 0.601, 0.504

### C#CCC/C(=N\O)C(C)(C)C, C9H15NO

Frequencies (harmonic, cm-1): 47, 56, 119, 128, 178, 213, 228, 257, 281, 298, 309, 330, 339, 358, 373, 400, 440, 450, 526, 568, 642, 650, 659, 756, 807, 871, 949, 950, 960, 965, 970, 1017, 1037, 1054, 1058, 1152, 1218, 1245, 1259, 1287, 1316, 1329, 1376, 1399, 1404, 1408, 1432, 1482, 1488, 1490, 1493, 1497, 1508, 1515, 1528, 1694, 2176, 3030, 3033, 3041, 3059, 3077, 3108, 3109, 3110, 3111, 3116, 3117, 3133, 3134, 3464, 3849
Zero-point energy: 588.7 kJ/mol
Entropy at 298.15 K (vibrations below 60 cm^-1 counted as 60): 461.7 J/(mol K)
Rotational constants (GHz): 1.606, 0.673, 0.546

### C#CCC/C(=N\O)C1CC1, C8H11NO

Frequencies (harmonic, cm-1): 47, 86, 116, 124, 176, 220, 271, 321, 351, 374, 419, 427, 493, 579, 642, 643, 653, 764, 792, 834, 842, 910, 913, 968, 980, 1013, 1044, 1055, 1080, 1082, 1139, 1196, 1205, 1220, 1271, 1309, 1327, 1353, 1382, 1452, 1475, 1489, 1498, 1520, 1695, 2176, 3053, 3076, 3105, 3131, 3150, 3153, 3193, 3235, 3248, 3464, 3850
Zero-point energy: 458.1 kJ/mol
Entropy at 298.15 K (vibrations below 60 cm^-1 counted as 60): 421.8 J/(mol K)
Rotational constants (GHz): 1.643, 0.917, 0.638

### C#CCC/C(=N/O)[C@H]1CO1, C7H9NO2

Frequencies (harmonic, cm-1): 53, 63, 86, 119, 174, 237, 262, 297, 340, 352, 420, 455, 493, 614, 644, 653, 684, 766, 782, 875, 920, 957, 969, 998, 1050, 1055, 1102, 1160, 1176, 1201, 1272, 1284, 1302, 1330, 1373, 1408, 1421, 1480, 1493, 1529, 1708, 2176, 3052, 3067, 3101, 3114, 3130, 3189, 3214, 3465, 3847
Zero-point energy: 394.3 kJ/mol
Entropy at 298.15 K (vibrations below 60 cm^-1 counted as 60): 425.4 J/(mol K)
Rotational constants (GHz): 2.093, 0.786, 0.613

### C#CCC/C(=N\O)[C@H]1CO1, C7H9NO2

Frequencies (harmonic, cm-1): 45, 56, 75, 148, 179, 204, 256, 319, 346, 370, 439, 483, 515, 573, 642, 655, 714, 764, 839, 847, 899, 947, 956, 1023, 1043, 1058, 1101, 1154, 1170, 1190, 1239, 1266, 1286, 1354, 1376, 1394, 1468, 1487, 1494, 1534, 1706, 2174, 3061, 3070, 3109, 3126, 3127, 3146, 3227, 3462, 3845
Zero-point energy: 394.5 kJ/mol
Entropy at 298.15 K (vibrations below 60 cm^-1 counted as 60): 423.6 J/(mol K)
Rotational constants (GHz): 1.597, 1.066, 0.762

### C#CCC/C(=N/O)c1ccc([N+](=O)[O-])cc1, C11H10N2O3

Frequencies (harmonic, cm-1): 24, 28, 55, 60, 65, 129, 144, 172, 216, 273, 279, 334, 336, 351, 407, 413, 427, 488, 524, 540, 576, 604, 636, 650, 654, 660, 711, 754, 777, 839, 851, 867, 874, 924, 969, 985, 997, 1011, 1035, 1062, 1104, 1122, 1133, 1197, 1202, 1246, 1309, 1327, 1341, 1353, 1374, 1386, 1401, 1437, 1478, 1485, 1533, 1584, 1647, 1652, 1700, 2177, 3044, 3051, 3094, 3122, 3192, 3215, 3236, 3237, 3463, 3840
Zero-point energy: 510.7 kJ/mol
Entropy at 298.15 K (vibrations below 60 cm^-1 counted as 60): 516.4 J/(mol K)
Rotational constants (GHz): 0.956, 0.283, 0.272